Calculated conformers (gas phase, atoms numbered as in the SMILES, hydrogens last, machine-learned potential, ±0.4 kJ/mol):

C[S@](=O)[C@H]1N[C@H]1C(F)F:

conformer: shape, energy above the lowest (kJ/mol)
1: C1-S2-C4-N5 88°; N5-C6-C7-F8 -89°; hydrogen bond N5-H···O3 2.23 Å, 0.0
2: C1-S2-C4-N5 -160°; N5-C6-C7-F8 148°, 7.0
3: C1-S2-C4-N5 65°; N5-C6-C7-F8 154°, 8.0
4: C1-S2-C4-N5 -148°; N5-C6-C7-F8 49°, 16.5

C[S@](=O)[C@@H]1N[C@H]1C(F)F:

1: C1-S2-C4-N5 145°; N5-C6-C7-F8 150°, 0.0
2: C1-S2-C4-N5 146°; N5-C6-C7-F8 50°, 1.1
3: C1-S2-C4-N5 147°; N5-C6-C7-F8 -75°, 8.5
4: C1-S2-C4-N5 -80°; N5-C6-C7-F8 35°, 11.8
5: C1-S2-C4-N5 -77°; N5-C6-C7-F8 37°, 16.0

C[S@](=O)[C@H]1N[C@H]1C1CC1:

1: C1-S2-C4-N5 91°; N5-C6-C7-C8 -105°; hydrogen bond N5-H···O3 2.23 Å, 0.0
2: C1-S2-C4-N5 100°; N5-C6-C7-C8 -86°; hydrogen bond N5-H···O3 2.16 Å, 8.5
3: C1-S2-C4-N5 96°; N5-C6-C7-C8 -96°; hydrogen bond N5-H···O3 2.17 Å, 8.7
4: C1-S2-C4-N5 94°; N5-C6-C7-C8 -37°; hydrogen bond N5-H···O3 2.18 Å, 8.8

C[S@](=O)[C@@H]1N[C@H]1C1CC1:

1: C1-S2-C4-N5 144°; N5-C6-C7-C8 -52°, 0.0
2: C1-S2-C4-N5 145°; N5-C6-C7-C8 -179°, 4.6
3: C1-S2-C4-N5 146°; N5-C6-C7-C8 126°, 6.6
4: C1-S2-C4-N5 -75°; N5-C6-C7-C8 61°, 11.8

C[S@](=O)[C@@H]1N[C@@H]1C1CC1:

1: C1-S2-C4-N5 140°; N5-C6-C7-C8 173°, 0.0
2: C1-S2-C4-N5 -78°; N5-C6-C7-C8 63°, 0.1
3: C1-S2-C4-N5 -74°; N5-C6-C7-C8 -179°, 3.0
4: C1-S2-C4-N5 -85°; N5-C6-C7-C8 170°, 6.8
5: C1-S2-C4-N5 -90°; N5-C6-C7-C8 71°, 9.3

C[S@](=O)[C@H]1N[C@H]1C1CCC1:

1: C1-S2-C4-N5 94°; N5-C6-C7-C8 -92°; hydrogen bond N5-H···O3 2.20 Å, 0.0
2: C1-S2-C4-N5 94°; N5-C6-C7-C8 -91°; hydrogen bond N5-H···O3 2.21 Å, 4.6
3: C1-S2-C4-N5 93°; N5-C6-C7-C8 -135°; hydrogen bond N5-H···O3 2.17 Å, 7.4
4: C1-S2-C4-N5 -152°; N5-C6-C7-C8 -77°, 9.7